Geometry and vibrations of C=C/C=C(\C(=O)C(F)(F)F)C(F)F, C7H5F5O, calculated (isolated molecules, Å, at the energy minimum)

18
C7H5F5O
H -2.109 -3.680 0.134
H 1.438 1.760 -1.212
F -0.687 2.797 -0.481
H -1.642 -1.410 0.932
C -0.262 2.491 0.753
C -1.294 -3.101 -0.273
C 1.627 0.765 -0.815
C -1.041 -1.857 0.156
F 2.677 0.855 0.046
H -0.682 -3.565 -1.036
C -0.242 0.952 0.937
F 0.962 3.004 0.898
F 2.028 -0.019 -1.843
C 0.451 0.151 -0.099
H 0.608 -1.599 -1.198
C 0.059 -1.102 -0.409
F -1.064 3.066 1.623
O -0.827 0.492 1.887

Harmonic vibrations (cm^-1): 28, 55, 73, 105, 136, 151, 170, 219, 231, 300, 317, 355, 381, 463, 474, 522, 553, 594, 624, 666, 732, 783, 819, 955, 960, 973, 1030, 1055, 1096, 1112, 1178, 1187, 1245, 1256, 1324, 1330, 1378, 1384, 1446, 1468, 1632, 1676, 1772, 3126, 3151, 3178, 3225, 3252
Zero-point energy: 71.7 kcal/mol
Entropy at 298.15 K (vibrations below 60 cm^-1 counted as 60): 467.7 J/(mol K)
Rotational constants (GHz): 0.981, 0.618, 0.441